Conformers (computed, gas phase, atoms numbered as in the SMILES, hydrogens last, machine-learned potential, ±0.4 kJ/mol)

C=C[C@@H](O/C=C/OC)c1ccc(C#N)cc1:

| conformer | shape | relative energy (kJ/mol) |
| --- | --- | --- |
| 1 | C1-C2-C3-O4 122°; C2-C3-O4-C5 -67°; C3-O4-C5-C6 -130°; C5-C6-O7-C8 -2°; C2-C3-C9-C10 69° | 0.0 |
| 2 | C1-C2-C3-O4 124°; C2-C3-O4-C5 -171°; C3-O4-C5-C6 130°; C5-C6-O7-C8 2°; C2-C3-C9-C10 92° | 1.6 |
| 3 | C1-C2-C3-O4 125°; C2-C3-O4-C5 -166°; C3-O4-C5-C6 -5°; C5-C6-O7-C8 0°; C2-C3-C9-C10 89° | 1.8 |
| 4 | C1-C2-C3-O4 -132°; C2-C3-O4-C5 -165°; C3-O4-C5-C6 -2°; C5-C6-O7-C8 135°; C2-C3-C9-C10 92° | 3.9 |
| 5 | C1-C2-C3-O4 1°; C2-C3-O4-C5 -167°; C3-O4-C5-C6 -1°; C5-C6-O7-C8 135°; C2-C3-C9-C10 93° | 4.4 |

C=C[C@@H](O/C=C/OC)c1ccc(Cl)cc1:

| conformer | shape | relative energy (kJ/mol) |
| --- | --- | --- |
| 1 | C1-C2-C3-O4 -1°; C2-C3-O4-C5 -170°; C3-O4-C5-C6 -130°; C5-C6-O7-C8 -2°; C2-C3-C9-C10 113° | 0.0 |
| 2 | C1-C2-C3-O4 121°; C2-C3-O4-C5 -68°; C3-O4-C5-C6 -129°; C5-C6-O7-C8 -2°; C2-C3-C9-C10 66° | 0.5 |
| 3 | C1-C2-C3-O4 -131°; C2-C3-O4-C5 -163°; C3-O4-C5-C6 -4°; C5-C6-O7-C8 0°; C2-C3-C9-C10 94° | 0.7 |
| 4 | C1-C2-C3-O4 125°; C2-C3-O4-C5 -170°; C3-O4-C5-C6 132°; C5-C6-O7-C8 3°; C2-C3-C9-C10 95° | 1.1 |
| 5 | C1-C2-C3-O4 1°; C2-C3-O4-C5 -168°; C3-O4-C5-C6 -1°; C5-C6-O7-C8 135°; C2-C3-C9-C10 95° | 3.9 |